# Computed bond dissociation enthalpies (gas phase, 298.15 K, some bonds left out, machine-learned potential, ±0.5 kcal/mol)

## O=CC=CC=CC(=O)O

bond: radicals formed | bond dissociation enthalpy (kcal/mol)
C-C: formyl radical, [CH]=O + [CH]=CC=CC(=O)O | 97.9
C-C: [CH]=CC=O + [CH]=CC(=O)O | 119.2
C-C: [CH]=CC=CC=O + O=[C]O | 105.2
C-O: O=[C]C=CC=CC=O + hydroxyl radical, [OH] | 109.2
C-H: O=[C]C=CC=CC(=O)O + hydrogen atom, [H] | 90.6
C-H: O=C[C]=CC=CC(=O)O + hydrogen atom, [H] | 113.7
C-H: O=CC=[C]C=CC(=O)O + hydrogen atom, [H] | 99.8
C-H: O=CC=C[C]=CC(=O)O + hydrogen atom, [H] | 100.5
C-H: O=CC=CC=[C]C(=O)O + hydrogen atom, [H] | 113.6
O-H: [O]C(=O)C=CC=CC=O + hydrogen atom, [H] | 110.4

## C=CC1CC1CF

C-C: vinyl radical, [CH]=C + FCC1[CH]C1 | 110.0
C-C: C=CC1[CH]C1 + [CH2]F | 99.8
C-F: [CH2]C1CC1C=C + fluorine atom, [F] | 108.8
C-H: [CH]=CC1CC1CF + hydrogen atom, [H] | 111.9
C-H: C=[C]C1CC1CF + hydrogen atom, [H] | 107.0
C-H: C=C[C]1CC1CF + hydrogen atom, [H] | 95.2
C-H: C=CC1[CH]C1CF + hydrogen atom, [H] | 109.2
C-H: C=CC1C[C]1CF + hydrogen atom, [H] | 106.9
C-H: C=CC1CC1[CH]F + hydrogen atom, [H] | 97.5

## CC(C)c1ccccc1[N+](=O)[O-]

C-C: methyl radical, [CH3] + C[CH]c1ccccc1[N+](=O)[O-] | 76.8
C-C: isopropyl radical, C[CH]C + O=[N+]([O-])c1[c]cccc1 | 100.7
C-H: [CH2]C(C)c1ccccc1[N+](=O)[O-] + hydrogen atom, [H] | 102.3
C-H: C[C](C)c1ccccc1[N+](=O)[O-] + hydrogen atom, [H] | 88.8
C-H: CC(C)c1[c]cccc1[N+](=O)[O-] + hydrogen atom, [H] | 112.1
C-H: CC(C)c1c[c]ccc1[N+](=O)[O-] + hydrogen atom, [H] | 113.0
C-H: CC(C)c1cc[c]cc1[N+](=O)[O-] + hydrogen atom, [H] | 113.8
C-H: CC(C)c1ccc[c]c1[N+](=O)[O-] + hydrogen atom, [H] | 115.1
C-N: CC(C)c1[c]cccc1 + O=[N+][O-] | 70.1

## Clc1nnc(Br)s1

C-Cl: chlorine atom, [Cl] + Brc1nn[c]s1 | 93.4
C-Br: Clc1nn[c]s1 + bromine atom, [Br] | 78.9

## C#Cc1ccc(S(C)(=O)=O)[nH]1

C-C: [C]#C + CS(=O)(=O)c1cc[c][nH]1 | 147.0
C-S: C#Cc1cc[c][nH]1 + C[S](=O)=O | 89.9
C-S: C#Cc1ccc([S](=O)=O)[nH]1 + methyl radical, [CH3] | 72.4
C-H: [C]#Cc1ccc(S(C)(=O)=O)[nH]1 + hydrogen atom, [H] | 126.4
C-H: C#Cc1[c]cc(S(C)(=O)=O)[nH]1 + hydrogen atom, [H] | 120.4
C-H: C#Cc1c[c]c(S(C)(=O)=O)[nH]1 + hydrogen atom, [H] | 120.8
C-H: C#Cc1ccc(S([CH2])(=O)=O)[nH]1 + hydrogen atom, [H] | 103.5
N-H: C#CC1=CC=C(S(C)(=O)=O)[N]1 + hydrogen atom, [H] | 94.9

## NC(=O)COC(=O)C(N)C=O

C-N: amino radical, [NH2] + NC(C=O)C(=O)OC[C]=O | 102.3
C-C: N[C]=O + [CH2]OC(=O)C(N)C=O | 88.3
C-O: NC(=O)C[O] + NC([C]=O)C=O | 100.3
C-C: NC(=O)CO[C]=O + N[CH]C=O | 69.6
C-N: NC(=O)COC(=O)[CH]C=O + amino radical, [NH2] | 80.9
C-C: N[CH]C(=O)OCC(N)=O + formyl radical, [CH]=O | 64.4
N-H: [NH]C(=O)COC(=O)C(N)C=O + hydrogen atom, [H] | 116.6
C-H: NC(=O)[CH]OC(=O)C(N)C=O + hydrogen atom, [H] | 97.3
C-H: N[C](C=O)C(=O)OCC(N)=O + hydrogen atom, [H] | 72.3
N-H: [NH]C(C=O)C(=O)OCC(N)=O + hydrogen atom, [H] | 102.2
C-H: NC(=O)COC(=O)C(N)[C]=O + hydrogen atom, [H] | 92.6

## C#CCCOC(=O)C=CCO

C-C: [C]#C + [CH2]COC(=O)C=CCO | 125.7
C-C: C#C[CH2] + [CH2]OC(=O)C=CCO | 77.9
C-O: C#CC[CH2] + [O]C(=O)C=CCO | 90.0
C-O: C#CCC[O] + O=[C]C=CCO | 99.4
C-C: C#CCCO[C]=O + [CH]=CCO | 106.4
C-C: [CH]=CC(=O)OCCC#C + [CH2]O | 99.7
C-O: C#CCCOC(=O)C=C[CH2] + hydroxyl radical, [OH] | 77.9
C-H: [C]#CCCOC(=O)C=CCO + hydrogen atom, [H] | 133.4
C-H: C#C[CH]COC(=O)C=CCO + hydrogen atom, [H] | 90.1
C-H: C#CC[CH]OC(=O)C=CCO + hydrogen atom, [H] | 98.8
C-H: C#CCCOC(=O)[C]=CCO + hydrogen atom, [H] | 112.0
C-H: C#CCCOC(=O)C=[C]CO + hydrogen atom, [H] | 107.5
C-H: C#CCCOC(=O)C=C[CH]O + hydrogen atom, [H] | 70.2
O-H: C#CCCOC(=O)C=CC[O] + hydrogen atom, [H] | 105.6

## O=C(CCF)C(=O)CB(O)O

C-C: O=[C]C(=O)CB(O)O + [CH2]CF | 82.7
C-C: [CH2]C(=O)C(=O)CB(O)O + [CH2]F | 83.0
C-F: [CH2]CC(=O)C(=O)CB(O)O + fluorine atom, [F] | 111.2
C-C: O=[C]CCF + O=[C]CB(O)O | 73.9
C-C: O=[C]C(=O)CCF + [CH2]B(O)O | 83.6
C-B: [CH2]C(=O)C(=O)CCF + O[B]O | 99.9
B-O: O=C(C[B]O)C(=O)CCF + hydroxyl radical, [OH] | 150.7
C-H: O=C([CH]CF)C(=O)CB(O)O + hydrogen atom, [H] | 91.7
C-H: O=C(C[CH]F)C(=O)CB(O)O + hydrogen atom, [H] | 98.7
C-H: O=C([CH]B(O)O)C(=O)CCF + hydrogen atom, [H] | 90.5
O-H: [O]B(O)CC(=O)C(=O)CCF + hydrogen atom, [H] | 115.1